Bond lengths and angles (computed, isolated molecules, atoms numbered as in the SMILES, hydrogens last)

COC[SiH2]OCc1ccc(C(F)(F)F)cc1

bond: length (Å)
C1-O2: 1.412
O2-C3: 1.421
C3-Si4: 1.874
Si4-O5: 1.642
O5-C6: 1.416
C6-C7: 1.508
C7:C8: 1.393
C8:C9: 1.388
C9:C10: 1.391
C10-C11: 1.498
C11-F12: 1.339
C11-F13: 1.343
C11-F14: 1.336
C10:C15: 1.390
C15:C16: 1.389
C16:C7: 1.392

angle: value (degrees)
C1-O2-C3: 112.0
O2-C3-Si4: 106.5
C3-Si4-O5: 110.6
Si4-O5-C6: 122.2
O5-C6-C7: 112.4
C6-C7-C8: 121.1
C6-C7-C16: 119.7
C8-C7-C16: 119.2
C7-C8-C9: 120.4
C8-C9-C10: 119.8
C9-C10-C11: 118.9
C9-C10-C15: 120.3
C11-C10-C15: 120.8
C10-C11-F12: 111.8

COC(=O)c1cncc(SC)c1

bond: length (Å)
C1-O2: 1.432
O2-C3: 1.339
C3=O4: 1.207
C3-C5: 1.486
C5:C6: 1.389
C6:N7: 1.338
N7:C8: 1.328
C8:C9: 1.404
C9-S10: 1.754
S10-C11: 1.796
C9:C12: 1.387
C12:C5: 1.394

angle: value (degrees)
C1-O2-C3: 114.3
O2-C3-O4: 123.6
O2-C3-C5: 112.5
O4-C3-C5: 123.9
C3-C5-C6: 122.7
C3-C5-C12: 117.9
C6-C5-C12: 119.4
C5-C6-N7: 122.6
C6-N7-C8: 117.7
N7-C8-C9: 124.2
C8-C9-S10: 117.1
C8-C9-C12: 117.6
S10-C9-C12: 125.2
C9-S10-C11: 101.9

CCOCCOC[C@H]1CCNCO1

bond: length (Å)
C1-C2: 1.514
C2-O3: 1.422
O3-C4: 1.408
C4-C5: 1.512
C5-O6: 1.415
O6-C7: 1.414
C7-C8: 1.518
C8-C9: 1.531
C9-C10: 1.526
C10-N11: 1.461
N11-C12: 1.433
C12-O13: 1.430
O13-C8: 1.422

angle: value (degrees)
C1-C2-O3: 111.5
C2-O3-C4: 115.9
O3-C4-C5: 114.8
C4-C5-O6: 110.2
C5-O6-C7: 111.0
O6-C7-C8: 112.6
C7-C8-C9: 114.8
C7-C8-O13: 112.7
C9-C8-O13: 111.6
C8-C9-C10: 112.1
C9-C10-N11: 111.8
C10-N11-C12: 110.0
N11-C12-O13: 114.2
C12-O13-C8: 114.2

C[Si](C)(C)CCB(O)O

bond: length (Å)
C1-Si2: 1.869
Si2-C3: 1.869
Si2-C4: 1.869
Si2-C5: 1.878
C5-C6: 1.538
C6-B7: 1.575
B7-O8: 1.363
B7-O9: 1.367

angle: value (degrees)
C1-Si2-C3: 109.7
C1-Si2-C4: 109.6
C1-Si2-C5: 109.3
C3-Si2-C4: 109.5
C3-Si2-C5: 109.4
C4-Si2-C5: 109.3
Si2-C5-C6: 114.1
C5-C6-B7: 115.9
C6-B7-O8: 118.8
C6-B7-O9: 123.5
O8-B7-O9: 117.7